Relaxed molecules, computed positions (Å). Atoms in no particular order

30
C12H15NO2
H -0.607 -1.551 2.234
C -3.057 1.489 -2.908
C 2.489 -0.273 1.782
H 3.497 -0.118 -0.094
C 1.331 -0.669 2.445
O -1.849 -1.078 -0.606
C 3.488 0.474 3.790
H -1.218 -2.821 0.147
C -0.765 -2.012 -0.421
H -0.442 -2.378 -1.393
H -3.353 0.888 -3.761
H 1.230 -0.555 3.513
H 3.346 -0.473 4.314
O 3.572 0.279 2.392
H -3.016 3.277 -4.019
H -2.690 1.471 -0.802
H 1.612 -1.100 -1.385
C 1.543 -0.992 -0.312
C 2.591 -0.436 0.399
C 0.375 -1.405 0.337
H -0.873 0.455 -3.152
H -2.574 3.423 -2.231
N -0.770 -0.279 -2.459
C 0.289 -1.235 1.713
C -2.877 0.765 -1.612
H 4.435 0.913 4.088
C -1.733 -0.220 -1.635
H -3.780 0.212 -1.347
H 2.675 1.153 4.046
C -2.871 2.797 -3.063

Bonds of each atom but hydrogen, with their lengths:
C2: H11 1.085, C25 1.495, C30 1.330
C3: C5 1.392, O14 1.360, C19 1.396
C5: C3 1.392, H12 1.079, C24 1.394
O6: C9 1.443, C27 1.345
C7: H13 1.092, O14 1.414, H26 1.086, H29 1.090
C9: O6 1.443, H8 1.087, H10 1.088, C20 1.498
O14: C3 1.360, C7 1.414
C18: H17 1.081, C19 1.383, C20 1.399
C19: C3 1.396, H4 1.079, C18 1.383
C20: C9 1.498, C18 1.399, C24 1.389
N23: H21 1.015, C27 1.269
C24: H1 1.084, C5 1.394, C20 1.389
C25: C2 1.495, H16 1.091, C27 1.510, H28 1.092
C27: O6 1.345, N23 1.269, C25 1.510
C30: C2 1.330, H15 1.080, H22 1.083

Double bonds: C2=C30, N23=C27
Aromatic bonds: C3:C5, C3:C19, C5:C24, C18:C19, C18:C20, C20:C24

SMILES: C=CCC(=N)OCc1ccc(OC)cc1

Atoms in the order of the SMILES: C30, C2, C25, C27, N23, O6, C9, C20, C18, C19, C3, O14, C7, C5, C24


26
C9H16O
C 0.598 1.012 0.753
H 2.946 -1.262 1.900
C -0.468 0.258 0.472
H 4.017 0.693 0.733
C -2.566 -0.046 -1.001
H -2.962 -0.679 1.048
C 1.971 -0.976 1.507
O -2.138 -1.329 -1.315
C 1.920 0.527 1.275
H 2.093 1.024 2.237
H -1.744 1.863 -0.241
H 3.024 2.038 0.166
H -1.621 -0.865 -3.269
H -0.303 -0.742 -2.082
C -1.731 0.796 -0.060
H 0.531 2.084 0.580
H 1.210 -1.300 2.216
H -0.919 -2.341 -2.571
H -3.894 0.813 0.549
H 2.926 0.473 -0.640
C 3.040 0.961 0.329
C -1.191 -1.309 -2.366
C -3.044 0.170 0.386
H -0.438 -0.813 0.631
H 1.815 -1.516 0.572
H -3.070 0.469 -1.813

Bonds of each atom but hydrogen, with their lengths:
C1: C3 1.336, C9 1.502, H16 1.088
C3: C1 1.336, C15 1.472, H24 1.083
C5: O8 1.388, C15 1.514, C23 1.483, H26 1.086
C7: H2 1.089, C9 1.522, H17 1.089, H25 1.091
O8: C5 1.388, C22 1.415
C9: C1 1.502, C7 1.522, H10 1.097, C21 1.529
C15: C3 1.472, C5 1.514, H11 1.082, C23 1.521
C21: H4 1.091, C9 1.529, H12 1.089, H20 1.091
C22: O8 1.415, H13 1.094, H14 1.091, H18 1.087
C23: C5 1.483, H6 1.080, C15 1.521, H19 1.078

Double bond: C1=C3

SMILES: CO[C@H]1C[C@H]1/C=C/C(C)C

Atoms in the order of the SMILES: C22, O8, C5, C23, C15, C3, C1, C9, C7, C21


25
C10H12BrNO
C -0.994 0.687 1.860
H -1.503 -1.193 0.947
C -0.084 -1.103 -3.729
H 0.348 2.946 3.738
C 1.241 1.458 1.485
C 0.526 -0.652 0.547
H 2.492 0.175 0.311
C -0.300 2.896 2.862
H 1.832 -2.234 -0.071
O 0.851 -1.566 -1.684
C -0.018 1.660 2.056
C -0.731 -0.456 1.112
C 0.828 -1.870 -0.271
H 0.626 -1.773 -4.204
H -2.192 -1.785 -2.400
N -1.423 -1.856 -1.741
H -1.976 0.826 2.295
H -1.332 2.912 3.205
Br -1.671 -1.084 -4.823
H 2.015 2.202 1.627
C -0.340 -1.547 -2.310
C 1.510 0.317 0.744
H 0.102 -2.659 -0.092
H -0.124 3.795 2.272
H 0.318 -0.095 -3.731

Bonds of each atom but hydrogen, with their lengths:
C1: C11 1.392, C12 1.391, H17 1.083
C3: H14 1.086, Br19 1.928, C21 1.509, H25 1.085
C5: C11 1.397, H20 1.083, C22 1.387
C6: C12 1.392, C13 1.498, C22 1.395
C8: H4 1.091, C11 1.502, H18 1.088, H24 1.090
O10: C13 1.446, C21 1.346
C11: C1 1.392, C5 1.397, C8 1.502
C12: C1 1.391, H2 1.080, C6 1.392
C13: C6 1.498, H9 1.087, O10 1.446, H23 1.087
N16: H15 1.015, C21 1.262
Br19: C3 1.928
C21: C3 1.509, O10 1.346, N16 1.262
C22: C5 1.387, C6 1.395, H7 1.083

Double bond: N16=C21
Aromatic bonds: C1:C11, C1:C12, C5:C11, C5:C22, C6:C12, C6:C22

SMILES: Cc1ccc(COC(=N)CBr)cc1

Atoms in the order of the SMILES: C8, C11, C5, C22, C6, C13, O10, C21, N16, C3, Br19, C12, C1


19
C6H9NO3
C 1.459 -1.007 -0.047
H -0.146 -2.349 -0.003
H 2.186 -1.779 0.154
H -1.732 -0.451 1.559
C 1.997 0.337 -0.267
O 4.271 -0.462 -0.281
H -0.658 0.925 1.233
C -0.974 -0.391 -0.442
H -2.428 1.931 0.030
N -2.671 1.058 0.477
C 0.156 -1.317 -0.146
C -1.463 0.310 0.826
H -0.652 0.379 -1.150
O -2.023 -1.164 -0.989
O 1.350 1.367 -0.345
H -2.815 -0.623 -0.867
H -3.212 1.282 1.299
H 3.843 1.490 -0.631
C 3.511 0.463 -0.410

Bonds of each atom but hydrogen, with their lengths:
C1: H3 1.079, C5 1.464, C11 1.343
C5: C1 1.464, O15 1.219, C19 1.526
O6: C19 1.204
C8: C11 1.491, C12 1.529, H13 1.094, O14 1.413
N10: H9 1.010, C12 1.463, H17 1.009
C11: C1 1.343, H2 1.085, C8 1.491
C12: H4 1.090, H7 1.092, C8 1.529, N10 1.463
O14: C8 1.413, H16 0.967
O15: C5 1.219
C19: C5 1.526, O6 1.204, H18 1.102

Double bonds: C1=C11, C5=O15, O6=C19

SMILES: NC[C@H](O)/C=C\C(=O)C=O

Atoms in the order of the SMILES: N10, C12, C8, O14, C11, C1, C5, O15, C19, O6


31
C12H18O
C -1.684 -2.125 -0.182
C -2.056 -3.028 1.014
C 1.084 3.641 -2.287
H -1.822 -4.087 0.942
C -1.253 -1.039 0.832
H -1.033 1.372 -0.516
H -0.612 -0.003 -1.534
C 0.358 0.630 1.700
C 0.684 2.370 -2.295
H -2.095 -0.375 1.054
H -1.485 -1.918 2.914
H 0.804 -0.913 0.319
H 0.111 1.991 -3.134
H -3.105 -2.915 1.283
H -2.464 -1.880 -0.900
C 0.995 1.376 -1.209
C 1.488 0.510 2.397
H 1.696 1.139 3.251
H -0.814 -2.507 -0.718
H 1.656 4.044 -1.462
H 1.469 1.913 -0.381
H 3.023 0.903 -1.968
C -1.152 -2.147 1.903
C -0.013 -0.216 0.522
C 2.042 0.433 -1.767
H -0.370 1.380 1.998
O 1.855 -0.731 -2.023
H -0.134 -2.537 1.946
H 2.232 -0.230 2.130
H 0.842 4.310 -3.100
C -0.249 0.638 -0.728

Bonds of each atom but hydrogen, with their lengths:
C1: C2 1.544, C5 1.547, H15 1.088, H19 1.091
C2: C1 1.544, H4 1.087, H14 1.089, C23 1.544
C3: C9 1.332, H20 1.082, H30 1.080
C5: C1 1.547, H10 1.095, C23 1.544, C24 1.520
C8: C17 1.333, C24 1.497, H26 1.087
C9: C3 1.332, H13 1.084, C16 1.505
C16: C9 1.505, H21 1.095, C25 1.516, C31 1.524
C17: C8 1.333, H18 1.081, H29 1.083
C23: C2 1.544, C5 1.544, H11 1.089, H28 1.091
C24: C5 1.520, C8 1.497, H12 1.093, C31 1.532
C25: C16 1.516, H22 1.106, O27 1.206
O27: C25 1.206
C31: H6 1.095, H7 1.092, C16 1.524, C24 1.532

Double bonds: C3=C9, C8=C17, C25=O27

SMILES: C=C[C@H](C=O)C[C@@H](C=C)C1CCC1

Atoms in the order of the SMILES: C3, C9, C16, C25, O27, C31, C24, C8, C17, C5, C23, C2, C1


16
C4H8N2O2
C -0.788 0.549 -1.407
H -1.442 -1.190 1.105
N 1.228 1.679 0.852
H 1.224 2.324 1.621
C -1.406 -1.336 0.026
O -0.032 1.421 -1.806
H 1.028 2.000 -0.082
C 0.940 -0.517 -0.103
H 1.167 -1.543 0.174
H 1.593 -0.190 -0.910
C 1.131 0.358 1.132
H -1.151 -2.374 -0.179
O 1.171 -0.111 2.254
N -0.432 -0.449 -0.575
H -1.844 0.502 -1.706
H -2.387 -1.125 -0.393

Bonds of each atom but hydrogen, with their lengths:
C1: O6 1.221, N14 1.347, H15 1.099
N3: H4 1.004, H7 1.008, C11 1.354
C5: H2 1.089, H12 1.088, N14 1.448, H16 1.087
O6: C1 1.221
C8: H9 1.087, H10 1.088, C11 1.526, N14 1.453
C11: N3 1.354, C8 1.526, O13 1.217
O13: C11 1.217
N14: C1 1.347, C5 1.448, C8 1.453

Double bonds: C1=O6, C11=O13

SMILES: CN(C=O)CC(N)=O

Atoms in the order of the SMILES: C5, N14, C1, O6, C8, C11, N3, O13